## Calculated reaction enthalpies from bond strengths (isolated molecules, 298.15 K, bond dissociation enthalpies in kcal/mol, from a machine-learned potential, ±0.6 kcal/mol)

C=CCCC(=N)Cc1ccccc1 + Br (hydrogen bromide) -> BrCc1ccccc1 + C=CCCC=N
Broken: C-C in C=CCCC(=N)Cc1ccccc1 76.4, Br-H in Br (hydrogen bromide) 87.2
Formed: C-Br in BrCc1ccccc1 58.5, C-H in C=CCCC=N 95.4
ΔH = 163.6 - 153.9 = 9.7 kcal/mol